Geometry and vibrations of CCc1nonc1C(=O)NCN1CCCCCC1, C12H20N4O2 (calculated, isolated molecules, Å, at the energy minimum):

38
CCc1nonc1C(=O)NCN1CCCCCC1
H 4.1149 -2.0460 -0.5617
H 1.0777 -2.0748 -0.6661
H 1.7388 -0.8392 2.2393
H -6.0347 1.7479 2.0934
N 1.9872 -0.3955 0.2391
N -2.7278 -1.5715 1.1926
C 3.2934 -1.2688 -2.3744
O -1.0001 1.5090 1.3235
C 1.2616 -0.2317 1.4722
C 1.4869 0.4827 -0.8237
C -1.1472 0.2973 1.3336
H 2.3511 -1.2761 -2.9307
H -3.5304 2.3222 0.4053
H 0.8998 1.2806 -0.3690
H 3.0108 1.9611 -1.1377
H 0.7966 -0.0794 -1.4669
H -0.4148 -1.5801 1.4050
H 2.1287 -2.4106 0.7133
H 2.1142 1.5085 -2.5719
C -2.5146 -0.2878 1.2500
C -5.5276 2.1934 1.2399
H -5.6664 3.2715 1.2806
C 3.7254 0.1652 -2.0680
C 2.0273 -1.7933 -0.1827
H -3.5540 2.2706 2.1352
N -4.7073 -0.5022 1.1318
O -4.0744 -1.7248 1.1188
C 2.5889 1.1087 -1.6722
H 3.0680 -3.1782 -1.4030
C -4.0434 1.8627 1.2506
C -3.7676 0.3976 1.2107
H 1.2875 0.8117 1.7730
N -0.1518 -0.6085 1.4225
H -6.0081 1.8172 0.3392
C 3.1785 -2.1291 -1.1182
H 4.2358 0.5894 -2.9339
H 4.0360 -1.7308 -3.0268
H 4.4612 0.1308 -1.2627

Frequencies (harmonic, cm-1): 19, 26, 43, 58, 75, 88, 112, 154, 166, 189, 205, 219, 245, 270, 306, 315, 331, 355, 415, 423, 450, 494, 521, 554, 568, 633, 655, 673, 680, 742, 773, 776, 805, 813, 824, 880, 895, 905, 937, 944, 978, 994, 997, 1007, 1042, 1048, 1053, 1100, 1115, 1119, 1121, 1135, 1160, 1170, 1211, 1220, 1257, 1267, 1275, 1295, 1297, 1320, 1365, 1370, 1372, 1378, 1390, 1397, 1405, 1410, 1411, 1426, 1440, 1449, 1482, 1482, 1485, 1490, 1497, 1499, 1500, 1505, 1507, 1516, 1523, 1580, 1601, 1743, 2930, 2971, 3021, 3025, 3029, 3039, 3050, 3054, 3064, 3068, 3072, 3076, 3077, 3085, 3091, 3095, 3135, 3136, 3147, 3616
Zero-point energy: 205.5 kcal/mol
Entropy at 298.15 K (vibrations below 60 cm^-1 counted as 60): 564.3 J/(mol K)
Rotational constants (GHz): 0.912, 0.179, 0.166